Computed electron affinities of radicals (isolated molecules, 298.15 K, ±0.5 kcal/mol)

radical: anion; electron affinity (kcal/mol)
N#C[CH]NC(=O)CC1CC1: N#C[CH-]NC(=O)CC1CC1; 41.1
N#CC[N]C(=O)CC1CC1: N#CC[N-]C(=O)CC1CC1; 79.4
N#CCNC(=O)[CH]C1CC1: N#CCNC(=O)[CH-]C1CC1; 42.1
N#C[CH]NC(=O)CC=O: N#C[CH-]NC(=O)CC=O; 44.9
N#CC[N]C(=O)CC=O: N#CC[N-]C(=O)CC=O; 86.9
N#CCNC(=O)[CH]C=O: N#CCNC(=O)[CH-]C=O; 76.3
N#C[CH]NC(=O)CCO: N#C[CH-]NC(=O)CCO; 44.3
N#CC[N]C(=O)CCO: N#CC[N-]C(=O)CCO; 88.0
N#CCNC(=O)[CH]CO: N#CCNC(=O)[CH-]CO; 52.4
N#C[CH]NC(=O)CCl: N#C[CH-]NC(=O)CCl; 43.2
N#CC[N]C(=O)CCl: N#CC[N-]C(=O)CCl; 86.1
N#CCNC(=O)[CH]Cl: N#CCNC(=O)[CH-]Cl; 51.0
N#C[CH]NC(=O)CO: N#C[CH-]NC(=O)CO; 46.2
N#CC[N]C(=O)CO: N#CC[N-]C(=O)CO; 88.0
N#CCNC(=O)[CH]O: N#CCNC(=O)[CH-]O; 36.5
N#CCNC(=O)C[O]: N#CCNC(=O)C[O-]; 69.2
N#Cc1ccc([CH]C(=O)NCB(O)O)cc1: N#Cc1ccc([CH-]C(=O)NCB(O)O)cc1; 63.4
N#Cc1ccc(CC(=O)[N]CB(O)O)cc1: N#Cc1ccc(CC(=O)[N-]CB(O)O)cc1; 79.6
N#Cc1ccc(CC(=O)NCB([O])O)cc1: N#Cc1ccc(CC(=O)NCB([O-])O)cc1; 89.1
[NH]C(=O)CC(=O)NCC(=O)O: [NH-]C(=O)CC(=O)NCC(=O)O; 93.1
NC(=O)[CH]C(=O)NCC(=O)O: NC(=O)[CH-]C(=O)NCC(=O)O; 75.3
NC(=O)CC(=O)[N]CC(=O)O: NC(=O)CC(=O)[N-]CC(=O)O; 82.0
NC(=O)CC(=O)N[CH]C(=O)O: NC(=O)CC(=O)N[CH-]C(=O)O; 49.9
NC(=O)CC(=O)NCC([O])=O: NC(=O)CC(=O)NCC(=O)[O-]; 98.7
[NH]C(=O)CC(=O)NCC(F)(F)F: [NH-]C(=O)CC(=O)NCC(F)(F)F; 86.2
NC(=O)[CH]C(=O)NCC(F)(F)F: NC(=O)[CH-]C(=O)NCC(F)(F)F; 65.6
NC(=O)CC(=O)[N]CC(F)(F)F: NC(=O)CC(=O)[N-]CC(F)(F)F; 88.8